**Computed bond lengths and angles (isolated molecules, atoms numbered as in the SMILES, hydrogens last)**

CCN(C[C@H]1CC[C@@](C#N)(OC)CC1)[C@@H]1CC[C@H]1N(C)C

bond	length (Å)
C1-C2	1.521
C2-N3	1.455
N3-C4	1.453
C4-C5	1.533
C5-C6	1.526
C6-C7	1.524
C7-C8	1.533
C8-C9	1.484
C9#N10	1.157
C8-O11	1.415
O11-C12	1.417
C8-C13	1.528
C13-C14	1.524
N3-C15	1.438
C15-C16	1.557
C16-C17	1.544
C17-C18	1.541
C18-N19	1.444
N19-C20	1.452
N19-C21	1.454
C14-C5	1.527
C18-C15	1.542

angle	value (degrees)
C1-C2-N3	111.6
C2-N3-C4	116.0
C2-N3-C15	117.7
C4-N3-C15	114.8
N3-C4-C5	118.0
C4-C5-C6	113.9
C4-C5-C14	109.1
C6-C5-C14	110.0
C5-C6-C7	111.3
C6-C7-C8	110.9
C7-C8-C9	109.1
C7-C8-O11	112.9
C7-C8-C13	110.1
C9-C8-O11	109.4

CCN(C[C@H]1CC[C@](C#N)(OC)CC1)[C@@H]1CC[C@@H]1N(C)C

bond	length (Å)
C1-C2	1.519
C2-N3	1.451
N3-C4	1.451
C4-C5	1.533
C5-C6	1.527
C6-C7	1.523
C7-C8	1.526
C8-C9	1.488
C9#N10	1.157
C8-O11	1.412
O11-C12	1.418
C8-C13	1.531
C13-C14	1.527
N3-C15	1.443
C15-C16	1.566
C16-C17	1.544
C17-C18	1.539
C18-N19	1.445
N19-C20	1.453
N19-C21	1.454
C14-C5	1.525
C18-C15	1.570

angle	value (degrees)
C1-C2-N3	112.4
C2-N3-C4	115.9
C2-N3-C15	116.3
C4-N3-C15	117.2
N3-C4-C5	118.6
C4-C5-C6	109.1
C4-C5-C14	112.8
C6-C5-C14	109.9
C5-C6-C7	112.1
C6-C7-C8	112.2
C7-C8-C9	109.3
C7-C8-O11	105.9
C7-C8-C13	110.0
C9-C8-O11	109.5

CCN(C[C@H]1CC[C@](C#N)(OC)CC1)[C@@H]1CC[C@H]1N(C)C

bond	length (Å)
C1-C2	1.517
C2-N3	1.462
N3-C4	1.464
C4-C5	1.526
C5-C6	1.525
C6-C7	1.526
C7-C8	1.532
C8-C9	1.488
C9#N10	1.157
C8-O11	1.413
O11-C12	1.418
C8-C13	1.527
C13-C14	1.523
N3-C15	1.450
C15-C16	1.542
C16-C17	1.544
C17-C18	1.555
C18-N19	1.448
N19-C20	1.451
N19-C21	1.453
C14-C5	1.524
C18-C15	1.540

angle	value (degrees)
C1-C2-N3	113.6
C2-N3-C4	112.4
C2-N3-C15	109.5
C4-N3-C15	111.1
N3-C4-C5	113.9
C4-C5-C6	110.2
C4-C5-C14	111.5
C6-C5-C14	110.0
C5-C6-C7	112.0
C6-C7-C8	111.8
C7-C8-C9	109.0
C7-C8-O11	113.0
C7-C8-C13	110.2
C9-C8-O11	109.5